Vibrations, calculated (isolated molecules, harmonic)

C=Cc1ncc2ccccc2c1Br, C11H8BrN:

Harmonic vibrations (cm^-1): 62, 92, 122, 178, 187, 202, 300, 312, 367, 420, 421, 493, 528, 542, 593, 615, 657, 737, 740, 770, 807, 851, 877, 910, 949, 962, 982, 984, 1005, 1016, 1039, 1048, 1158, 1161, 1226, 1267, 1297, 1329, 1337, 1370, 1410, 1434, 1458, 1483, 1525, 1598, 1621, 1664, 1670, 3146, 3162, 3181, 3192, 3208, 3210, 3219, 3261
Zero-point energy: 4.299 eV
Entropy at 298.15 K (vibrations below 60 cm^-1 counted as 60): 432.5 J/(mol K)
Rotational constants (GHz): 0.866, 0.527, 0.327

NS(=O)(=O)[C@]1(S)C[C@H](Cl)C[C@@H](OC(F)(F)F)C1, C7H11ClF3NO3S2:

Harmonic vibrations (cm^-1): 26, 46, 59, 76, 93, 113, 138, 167, 190, 199, 232, 269, 279, 292, 296, 314, 339, 370, 392, 413, 434, 456, 458, 498, 521, 545, 585, 610, 629, 635, 664, 719, 770, 837, 865, 894, 900, 920, 924, 940, 961, 1025, 1041, 1088, 1093, 1116, 1140, 1160, 1183, 1192, 1223, 1249, 1273, 1290, 1305, 1318, 1327, 1360, 1382, 1392, 1397, 1402, 1426, 1479, 1484, 1502, 1584, 2693, 3049, 3054, 3058, 3092, 3111, 3121, 3128, 3132, 3542, 3658
Zero-point energy: 5.402 eV
Entropy at 298.15 K (vibrations below 60 cm^-1 counted as 60): 557.0 J/(mol K)
Rotational constants (GHz): 0.423, 0.271, 0.198

NS(=O)(=O)[C@]1(S)C[C@@H](Cl)C[C@H](OC(F)(F)F)C1, C7H11ClF3NO3S2:

Harmonic vibrations (cm^-1): 20, 51, 55, 76, 82, 116, 141, 164, 190, 197, 223, 248, 263, 280, 300, 303, 344, 371, 390, 401, 435, 464, 475, 505, 519, 547, 593, 615, 628, 633, 658, 690, 718, 823, 881, 899, 902, 914, 932, 933, 970, 990, 1079, 1088, 1099, 1127, 1141, 1164, 1189, 1191, 1231, 1252, 1275, 1297, 1311, 1325, 1331, 1341, 1366, 1393, 1395, 1409, 1438, 1477, 1485, 1508, 1581, 2711, 3031, 3041, 3057, 3093, 3110, 3117, 3119, 3126, 3545, 3663
Zero-point energy: 5.396 eV
Entropy at 298.15 K (vibrations below 60 cm^-1 counted as 60): 559.7 J/(mol K)
Rotational constants (GHz): 0.521, 0.230, 0.193

N#Cc1cccc(S(=O)(=O)NCC2CC2)c1, C11H12N2O2S:

Harmonic vibrations (cm^-1): 17, 32, 56, 80, 111, 123, 148, 168, 207, 224, 301, 308, 324, 380, 384, 398, 457, 466, 493, 539, 559, 590, 610, 629, 698, 702, 784, 817, 820, 840, 859, 900, 925, 934, 955, 974, 1010, 1014, 1042, 1054, 1084, 1106, 1112, 1120, 1142, 1188, 1188, 1198, 1204, 1226, 1233, 1282, 1301, 1337, 1348, 1395, 1433, 1448, 1460, 1475, 1509, 1516, 1523, 1619, 1644, 2284, 2992, 3109, 3140, 3151, 3180, 3200, 3210, 3211, 3219, 3232, 3246, 3560
Zero-point energy: 5.936 eV
Entropy at 298.15 K (vibrations below 60 cm^-1 counted as 60): 515.1 J/(mol K)
Rotational constants (GHz): 0.637, 0.302, 0.263